# Calculated bonds broken and formed (isolated molecules, 298.15 K, bond dissociation enthalpies in kJ/mol, from a machine-learned potential, ±3 kJ/mol)

CC(=O)C1CCC(=O)C(c2ccccc2)C1 + CCl (chloromethane) → CC(=O)C1CCC(=O)C(C)C1 + Clc1ccccc1 (chlorobenzene); broken C-C in CC(=O)C1CCC(=O)C(c2ccccc2)C1 394.5, C-Cl in CCl (chloromethane) 349.7; formed C-C in CC(=O)C1CCC(=O)C(C)C1 346.1, C-Cl in Clc1ccccc1 (chlorobenzene) 405.4; ΔH 744.2 - 751.5 = -7.3 kJ/mol